Computed reaction enthalpies from bond strengths (gas phase, 298.15 K, bond dissociation enthalpies in kJ/mol, ±1.8 kJ/mol)

NC(=O)N[N+](=O)[O-] + [H][H] → O=[NH+][O-] + NC(N)=O
Broken: N-N in NC(=O)N[N+](=O)[O-] 210.0, H-H in [H][H] 435.4
Formed: N-H in O=[NH+][O-] 294.5, N-H in NC(N)=O 454.2
ΔH = 645.4 - 748.7 = -103.3 kJ/mol